Reaction thermochemistry, calculated (isolated molecules, 298.15 K, machine-learned potential, ±0.03 eV)

reaction	type	ΔH (eV)
CNC1CCCCC1 + ClCl → CNC1CCC(Cl)CC1 + Cl	chlorination of a saturated carbon	-1.406
CNC1CCCCC1(C=O)CNc1cccs1 + ClCl → CNC1CCCCC1(C=O)CNc1cc(Cl)cs1 + Cl	chlorination of the aromatic ring	-1.330
CNC1CCCCC1F + ClCl → CNC1CCCC(Cl)C1F + Cl	chlorination of a saturated carbon	-1.286
CNC1CCCCC1S(=O)(=O)c1cnccn1 + ClCl → CNC1CCCCC1S(=O)(=O)c1nccnc1Cl + Cl	chlorination of the aromatic ring	-1.109
CNC1CCCCCO1 + ClCl → CNC1CCCC(Cl)CO1 + Cl	chlorination of a saturated carbon	-1.389
CNC1CCCCN1 + ClCl → CNC1NCCCC1Cl + Cl	chlorination of a saturated carbon	-1.422
CNC1CCCCO1 + ClCl → ClCNC1CCCCO1 + Cl	chlorination of a saturated carbon	-1.454
CNC1CCCCS1 + ClCl → CNC1CC(Cl)CCS1 + Cl	chlorination of a saturated carbon	-1.369
CNC1CCCCSC1 + OO → CNC1CCCCS(=O)C1 + O	oxidation of the sulfur atom with hydrogen peroxide	-2.164
CNC1CCCN1 + ClCl → ClCNC1CCCN1 + Cl	chlorination of a saturated carbon	-1.455
CNC1CCCNCN1 + ClCl → CNC1CCC(Cl)NCN1 + Cl	chlorination of a saturated carbon	-1.534